Computed bonds broken and formed (gas phase, 298.15 K, bond dissociation enthalpies in kJ/mol, from a machine-learned potential, ±2 kJ/mol):

C#CCC=N + ammonia, N → N=CN + propyne, C#CC: ΔH -19.5 kJ/mol
  broken: C-C in C#CCC=N 325.5, N-H in ammonia, N 448.6
  formed: C-N in N=CN 410.7, C-H in propyne, C#CC 382.9

C=Cc1cnccc1C(=O)OC + hydrogen bromide, Br → C=CBr + COC(=O)c1ccncc1: ΔH 32.5 kJ/mol
  broken: C-C in C=Cc1cnccc1C(=O)OC 479.9, Br-H in hydrogen bromide, Br 364.7
  formed: C-Br in C=CBr 333.9, C-H in COC(=O)c1ccncc1 478.2